Calculated bond dissociation enthalpy by substituent (isolated molecules, 298.15 K, ±2 kJ/mol)

| substituent | molecule | product | bond dissociation enthalpy (kJ/mol) |
| --- | --- | --- | --- |
| amino | NCc1ccc2cccc(N)c2c1 | NCc1ccc2c[c]cc(N)c2c1 + [H] | 471 |
| ethyl | CCc1cccc2ccc(CN)cc12 | CCc1c[c]cc2ccc(CN)cc12 + [H] | 471 |
| acetamido | CC(=O)Nc1cccc2ccc(CN)cc12 | CC(=O)Nc1c[c]cc2ccc(CN)cc12 + [H] | 471 |
| H | NCc1ccc2ccccc2c1 | NCc1ccc2c[c]ccc2c1 + [H] | 472 |
| hydroxy | NCc1ccc2cccc(O)c2c1 | NCc1ccc2c[c]cc(O)c2c1 + [H] | 472 |
| bromo | NCc1ccc2cccc(Br)c2c1 | NCc1ccc2c[c]cc(Br)c2c1 + [H] | 473 |
| ethynyl | C#Cc1cccc2ccc(CN)cc12 | C#Cc1c[c]cc2ccc(CN)cc12 + [H] | 473 |
| chloro | NCc1ccc2cccc(Cl)c2c1 | NCc1ccc2c[c]cc(Cl)c2c1 + [H] | 473 |
| fluoro | NCc1ccc2cccc(F)c2c1 | NCc1ccc2c[c]cc(F)c2c1 + [H] | 473 |
| acetoxy | CC(=O)Oc1cccc2ccc(CN)cc12 | CC(=O)Oc1c[c]cc2ccc(CN)cc12 + [H] | 473 |
| methoxycarbonyl | COC(=O)c1cccc2ccc(CN)cc12 | COC(=O)c1c[c]cc2ccc(CN)cc12 + [H] | 473 |
| formyl | NCc1ccc2cccc(C=O)c2c1 | NCc1ccc2c[c]cc(C=O)c2c1 + [H] | 474 |